Reaction enthalpies from bond strengths, calculated (gas phase, 298.15 K, bond dissociation enthalpies in kcal/mol, ±0.5 kcal/mol)

FC1COOC1 + CCl (chloromethane) -> C (methane) + FC1(Cl)COOC1
Broken: H-C in FC1COOC1 102.2, C-Cl in CCl (chloromethane) 83.6
Formed: H-C in C (methane) 104.7, C-Cl in FC1(Cl)COOC1 86.2
ΔH = 185.8 - 190.9 = -5.1 kcal/mol